**Geometry of COC(=O)C(=O)/C=C/[C@@H](O)CC(=O)O, C8H10O6, calculated (gas phase, Å, at the energy minimum)**

24
COC(=O)C(=O)/C=C/[C@@H](O)CC(=O)O
C 0.7711 -1.5992 -2.5385
H -2.6364 0.9338 1.7143
O -0.2098 -2.2904 -2.4241
C 0.0012 -0.0981 -0.6403
O -1.9961 0.5633 1.0972
C 1.0838 -0.4346 -1.5863
H 1.4442 -3.7687 -3.8349
H -0.0253 0.2118 2.8598
C -1.1999 1.7714 3.6644
H -1.3051 2.1975 5.4773
C 0.1761 0.9095 0.2182
H 2.2921 -2.8038 -5.0770
C -0.8362 1.3508 1.2197
H 1.1158 1.4517 0.2029
O -0.6215 1.8883 4.8689
H 0.6906 1.8082 2.7065
H -0.9127 -0.6697 -0.6715
O 1.7042 -1.7423 -3.4698
O -2.3590 2.0483 3.4705
C 1.4665 -2.8269 -4.3766
O 2.1547 0.1258 -1.6381
C -0.2455 1.2551 2.6257
H -1.0713 2.4046 1.0207
H 0.5186 -2.6865 -4.8890

Rotational constants (GHz): 2.321, 0.213, 0.203